## Enthalpies of homolysis, calculated (gas phase, 298.15 K, machine-learned potential, ±2 kJ/mol)

### COc1cccc(C(=O)OCF)c1

bond  radicals formed                 enthalpy of homolysis (kJ/mol)
C-O   [CH3] + [O]c1cccc(C(=O)OCF)c1   281.0
C-O   C[O] + O=C(OCF)c1c[c]ccc1       429.6
C-C   COc1c[c]ccc1 + O=[C]OCF         451.9
C-O   COc1cccc([C]=O)c1 + [O]CF       396.5
C-O   COc1cccc(C([O])=O)c1 + [CH2]F   392.2
C-F   [CH2]OC(=O)c1cccc(OC)c1 + [F]   479.5
C-H   [CH2]Oc1cccc(C(=O)OCF)c1 + [H]  411.2
C-H   COc1[c]ccc(C(=O)OCF)c1 + [H]    474.4
C-H   COc1c[c]cc(C(=O)OCF)c1 + [H]    473.0
C-H   COc1cc[c]c(C(=O)OCF)c1 + [H]    480.1
C-H   COc1cccc(C(=O)O[CH]F)c1 + [H]   423.5
C-H   COc1[c]c(C(=O)OCF)ccc1 + [H]    477.0

### O=C(O)c1cc(C(F)(F)F)ccn1

bond  radicals formed                   enthalpy of homolysis (kJ/mol)
C-O   O=[C]c1cc(C(F)(F)F)ccn1 + [OH]    471.4
C-C   O=[C]O + FC(F)(F)c1c[c]ncc1       426.0
C-C   O=C(O)c1c[c]ccn1 + F[C](F)F       449.7
C-F   O=C(O)c1cc([C](F)F)ccn1 + [F]     489.4
O-H   [O]C(=O)c1cc(C(F)(F)F)ccn1 + [H]  472.4
C-H   O=C(O)c1[c]c(C(F)(F)F)ccn1 + [H]  491.6
C-H   O=C(O)c1cc(C(F)(F)F)[c]cn1 + [H]  484.5
C-H   O=C(O)c1cc(C(F)(F)F)c[c]n1 + [H]  459.8

### O=C(CO)C(O)Br

bond  radicals formed          enthalpy of homolysis (kJ/mol)
C-C   O=[C]C(O)Br + [CH2]O     358.5
C-O   [CH2]C(=O)C(O)Br + [OH]  367.1
C-C   O=[C]CO + O[CH]Br        347.2
C-O   O=C([CH]Br)CO + [OH]     374.3
C-Br  O=C([CH]O)CO + [Br]      220.5
C-H   O=C([CH]O)C(O)Br + [H]   333.9
O-H   [O]CC(=O)C(O)Br + [H]    451.3
C-H   O=C(CO)[C](O)Br + [H]    351.5
O-H   [O]C(Br)C(=O)CO + [H]    436.5

### C#Cc1ccc2c(Cl)c[nH]c2c1

bond  radicals formed                  enthalpy of homolysis (kJ/mol)
C-C   [C]#C + Clc1c[nH]c2c[c]ccc12     587.0
C-Cl  C#Cc1ccc2[c]c[nH]c2c1 + [Cl]     426.5
C-H   [C]#Cc1ccc2c(Cl)c[nH]c2c1 + [H]  538.6
C-H   C#Cc1[c]cc2c(Cl)c[nH]c2c1 + [H]  479.0
C-H   C#Cc1c[c]c2c(Cl)c[nH]c2c1 + [H]  478.6
C-H   C#Cc1ccc2c(Cl)[c][nH]c2c1 + [H]  506.3
N-H   C#Cc1ccc2c(c1)[N]C=C2Cl + [H]    370.7
C-H   C#Cc1[c]c2[nH]cc(Cl)c2cc1 + [H]  481.1

### C=CC(=C)C(=C)C

bond  radicals formed           enthalpy of homolysis (kJ/mol)
C-C   [CH]=C + C=[C]C(=C)C      433.3
C-C   C=[C]C=C + C=[C]C         417.3
C-C   C=[C]C(=C)C=C + [CH3]     380.7
C-H   [CH]=CC(=C)C(=C)C + [H]   466.4
C-H   C=[C]C(=C)C(=C)C + [H]    421.1
C-H   [CH]=C(C=C)C(=C)C + [H]   473.2
C-H   [CH]=C(C)C(=C)C=C + [H]   471.2
C-H   [CH2]C(=C)C(=C)C=C + [H]  368.7

### Nc1ccc(C2CCCO2)cc1

bond  radicals formed              enthalpy of homolysis (kJ/mol)
C-N   [NH2] + [c]1ccc(C2CCCO2)cc1  434.9
C-C   Nc1cc[c]cc1 + [CH]1CCCO1     412.9
N-H   [NH]c1ccc(C2CCCO2)cc1 + [H]  376.4
C-H   Nc1[c]cc(C2CCCO2)cc1 + [H]   472.4
C-H   Nc1c[c]c(C2CCCO2)cc1 + [H]   468.3
C-H   Nc1ccc([C]2CCCO2)cc1 + [H]   338.6
C-H   Nc1ccc(C2[CH]CCO2)cc1 + [H]  414.3
C-H   Nc1ccc(C2C[CH]CO2)cc1 + [H]  409.6
C-H   Nc1ccc(C2CC[CH]O2)cc1 + [H]  390.2